## Calculated conformers (gas phase, atoms numbered as in the SMILES, hydrogens last, machine-learned potential, ±0.1 kcal/mol)

### C=C[C@@H](OC(C)=O)OC(=O)C[S@](C)=O

conformer: shape | relative energy (kcal/mol)
1: C1-C2-C3-O4 130°; C2-C3-O4-C5 -169°; C3-O4-C5-C6 -179°; C2-C3-O8-C9 108°; C3-O8-C9-O10 -9° | 0.00
2: C1-C2-C3-O4 11°; C2-C3-O4-C5 -112°; C3-O4-C5-C6 -169°; C2-C3-O8-C9 164°; C3-O8-C9-O10 5° | 2.05
3: C1-C2-C3-O4 114°; C2-C3-O4-C5 -97°; C3-O4-C5-C6 -176°; C2-C3-O8-C9 164°; C3-O8-C9-O10 -2° | 2.08
4: C1-C2-C3-O4 112°; C2-C3-O4-C5 -100°; C3-O4-C5-C6 -175°; C2-C3-O8-C9 166°; C3-O8-C9-O10 -1° | 2.51
5: C1-C2-C3-O4 116°; C2-C3-O4-C5 -94°; C3-O4-C5-C6 178°; C2-C3-O8-C9 82°; C3-O8-C9-O10 6° | 3.08

### N#Cc1nnnn1C(=O)CF

1: N6-N7-C8-O9 179°; N7-C8-C10-F11 -180° | 0.00
2: N6-N7-C8-O9 165°; N7-C8-C10-F11 -59° | 1.85
3: N6-N7-C8-O9 26°; N7-C8-C10-F11 39° | 4.13

13
N#Cc1nnnn1C(=O)CF conformer 1, 0.00 kcal/mol
N 0.882 -3.004 -1.821
C 0.234 -2.332 -1.140
C -0.596 -1.539 -0.301
N -1.737 -1.922 0.220
N -2.185 -0.857 0.944
N -1.368 0.129 0.874
N -0.340 -0.265 0.090
C 0.769 0.602 -0.196
O 1.663 0.223 -0.882
C 0.639 1.962 0.454
F 1.730 2.703 0.123
H 0.576 1.849 1.536
H -0.268 2.452 0.102

13
N#Cc1nnnn1C(=O)CF conformer 2, 1.85 kcal/mol
N -0.671 3.463 0.697
C -0.206 2.420 0.881
C 0.391 1.154 1.129
N 1.246 0.892 2.086
N 1.561 -0.430 1.941
N 0.946 -0.950 0.946
N 0.187 0.028 0.398
C -0.686 -0.213 -0.709
O -1.528 0.586 -0.989
C -0.427 -1.514 -1.437
F 0.866 -1.513 -1.900
H -1.115 -1.561 -2.277
H -0.564 -2.361 -0.767

13
N#Cc1nnnn1C(=O)CF conformer 3, 4.13 kcal/mol
N 2.641 0.642 0.890
C 1.740 0.842 0.193
C 0.635 1.019 -0.684
N 0.540 1.950 -1.599
N -0.633 1.693 -2.250
N -1.211 0.650 -1.784
N -0.436 0.188 -0.773
C -0.824 -0.999 -0.051
O -1.504 -1.823 -0.575
C -0.319 -1.087 1.373
F -0.372 0.150 1.967
H 0.710 -1.447 1.389
H -0.968 -1.779 1.903

### C[C@@H]([C@@H]1CC[C@@H]([Si](C)(C)[C@@H](C)B(O)O)[C@@H]1C#N)C(F)(F)C(C)(C)C

1: C1-C2-C3-C4 -41°; C5-C6-Si7-C8 -60°; C6-Si7-C10-C11 -95°; Si7-C10-B12-O13 80°; C10-B12-O13-H45 6° | 0.00
2: C1-C2-C3-C4 -42°; C5-C6-Si7-C8 -62°; C6-Si7-C10-C11 -101°; Si7-C10-B12-O13 -106°; C10-B12-O13-H45 169° | 1.10
3: C1-C2-C3-C4 49°; C5-C6-Si7-C8 -55°; C6-Si7-C10-C11 51°; Si7-C10-B12-O13 66°; C10-B12-O13-H45 179° | 1.41
4: C1-C2-C3-C4 -42°; C5-C6-Si7-C8 -176°; C6-Si7-C10-C11 173°; Si7-C10-B12-O13 -101°; C10-B12-O13-H45 179° | 2.29
5: C1-C2-C3-C4 -51°; C5-C6-Si7-C8 41°; C6-Si7-C10-C11 42°; Si7-C10-B12-O13 72°; C10-B12-O13-H45 -179° | 5.80

### C[C@@H]([C@@H]1CC[C@@H]([Si](C)(C)[C@@H](C)B(O)O)[C@H]1C#N)C(F)(F)C(C)(C)C

1: C1-C2-C3-C4 -162°; C5-C6-Si7-C8 -59°; C6-Si7-C10-C11 -165°; Si7-C10-B12-O13 97°; C10-B12-O13-H45 1°; hydrogen bond O13-H···N17 2.14 Å | 0.00
2: C1-C2-C3-C4 42°; C5-C6-Si7-C8 -45°; C6-Si7-C10-C11 -178°; Si7-C10-B12-O13 84°; C10-B12-O13-H45 8° | 4.12
3: C1-C2-C3-C4 54°; C5-C6-Si7-C8 40°; C6-Si7-C10-C11 -72°; Si7-C10-B12-O13 74°; C10-B12-O13-H45 -179° | 6.55
4: C1-C2-C3-C4 -60°; C5-C6-Si7-C8 46°; C6-Si7-C10-C11 165°; Si7-C10-B12-O13 76°; C10-B12-O13-H45 -178° | 7.76
5: C1-C2-C3-C4 -61°; C5-C6-Si7-C8 39°; C6-Si7-C10-C11 43°; Si7-C10-B12-O13 73°; C10-B12-O13-H45 -179° | 8.62